## Calculated reaction energies (isolated molecules, 298.15 K, ±0.5 kcal/mol)

| reaction | type | heat of reaction (kcal/mol) | Gibbs energy of reaction (kcal/mol) | log10 K |
| --- | --- | --- | --- | --- |
| trimethylphosphine oxide (CP(C)(C)=O) + chlorine (ClCl) ⇌ CP(C)(=O)CCl + hydrogen chloride (Cl) | chlorination of a saturated carbon | -25.1 | -25.3 | 18.5 |